One bond to hydrogen stretched or pressed, computed positions (Å) and forces (eV/Å, ±0.009). Atoms in the order of the SMILES, hydrogens last

molecule,bond,relaxed length (Å),length (Å),"force on H, away from its neighbour (eV/Å)",energy above the relaxed shape (eV)
CC/C(=N\C)OC(F)(F)F,C1–H12,1.088,0.957,6.479,0.373
CC(=O)CCOCOCc1ccncc1,C14–H29,1.083,0.952,6.642,0.379

CC/C(=N\C)OC(F)(F)F:

atom x y z Fx Fy Fz
C1 1.932 0.885 0.648 1.095 -5.179 3.178
C2 0.629 0.310 1.201 0.036 -0.130 0.036
C3 -0.359 0.030 0.108 0.020 0.027 0.040
N4 -0.742 -1.031 -0.436 -0.016 -0.037 -0.017
C5 -0.203 -2.312 -0.034 0.015 0.014 -0.029
O6 -0.873 1.253 -0.320 -0.013 0.021 -0.026
C7 -1.749 1.298 -1.358 0.003 -0.037 0.027
F8 -2.889 0.675 -1.095 0.018 0.005 -0.007
F9 -1.246 0.805 -2.480 0.006 0.006 -0.005
F10 -2.020 2.580 -1.560 -0.010 0.021 0.001
H11 2.419 0.173 -0.016 0.021 -0.086 0.058
H12 1.764 1.688 0.155 -1.152 5.439 -3.326
H13 2.617 1.118 1.461 0.017 -0.094 0.035
H14 0.820 -0.602 1.758 -0.024 0.008 0.005
H15 0.167 1.021 1.885 -0.002 0.027 0.004
H16 0.638 -2.262 0.659 -0.006 0.002 0.006
H17 0.117 -2.839 -0.930 0.003 -0.003 0.008
H18 -1.000 -2.899 0.419 -0.012 -0.007 0.011

CC(=O)CCOCOCc1ccncc1:

atom x y z Fx Fy Fz
C1 1.513 -1.503 -0.522 -0.028 0.024 -0.006
C2 1.701 -0.815 0.800 -0.016 -0.014 0.024
O3 1.167 -1.209 1.817 0.018 0.008 -0.023
C4 2.647 0.370 0.805 -0.003 0.014 0.003
C5 2.429 1.344 1.948 0.021 0.027 -0.026
O6 1.388 2.284 1.706 0.000 -0.024 0.005
C7 0.113 1.766 1.776 0.014 0.010 0.016
O8 -0.214 1.143 0.545 0.014 0.013 -0.004
C9 -1.400 0.386 0.664 -0.013 0.002 -0.025
C10 -1.780 -0.147 -0.685 -0.010 -0.038 0.030
C11 -1.522 0.568 -1.850 -0.002 0.002 0.042
C12 -1.911 0.027 -3.068 -0.006 -0.016 -0.059
N13 -2.527 -1.151 -3.202 0.067 0.142 -0.038
C14 -2.770 -1.828 -2.076 2.916 5.617 0.812
C15 -2.418 -1.377 -0.810 0.073 0.153 -0.048
H16 1.031 -0.812 -1.215 0.008 -0.015 0.007
H17 2.483 -1.765 -0.945 0.016 -0.006 -0.007
H18 0.903 -2.393 -0.405 0.003 -0.002 0.004
H19 3.655 -0.050 0.885 -0.004 -0.003 0.000
H20 2.596 0.892 -0.150 -0.004 -0.003 0.004
H21 2.223 0.793 2.869 -0.007 -0.007 0.015
H22 3.320 1.950 2.091 -0.010 -0.010 0.001
H23 -0.569 2.601 1.950 -0.006 -0.002 -0.003
H24 0.029 1.026 2.583 -0.002 -0.001 0.001
H25 -2.211 1.017 1.050 0.000 0.004 0.000
H26 -1.250 -0.440 1.366 0.003 -0.005 0.010
H27 -1.016 1.522 -1.806 -0.002 -0.007 -0.002
H28 -1.717 0.565 -3.987 0.002 0.004 -0.001
H29 -3.206 -2.668 -2.181 -3.036 -5.860 -0.744
H30 -2.628 -1.983 0.060 -0.007 -0.011 0.014